Reaction energies (computed, isolated molecules, 298.15 K, machine-learned potential, ±3 kJ/mol):

reaction: ΔH (kJ/mol)
OCCn1cccc1 ⇌ O=CCn1cccc1 + [H][H]: 85.8
OCCn1cccc1 + C ⇌ CCO + Cn1cccc1: 24.2
OCCn1cccc1 + O[N+](=O)[O-] ⇌ O=[N+]([O-])c1ccn(CCO)c1 + O: -129.5
OCCn1cccc1 + ClCl ⇌ OCC(Cl)n1cccc1 + Cl: -123.9
OCCn1cccc1 + ClCl ⇌ OC(Cl)Cn1cccc1 + Cl: -138.3
OCCn1cccc1 + C ⇌ CCn1cccc1 + CO: 28.6
OCCn1cccc1 + O[N+](=O)[O-] ⇌ O=[N+]([O-])c1cccn1CCO + O: -121.5
OCCn1cccc1 + ClCl ⇌ OCCn1cccc1Cl + Cl: -115.4